# Interaction energies (calculated, isolated molecules, molecules kept rigid in the shapes that they have in contact, zero with the same shapes far apart, machine-learned potential, ±0.004 eV)

## COCN1CC1 and C=O, O···C

| distance (Å) | interaction energy (eV) |
| --- | --- |
| 2.32 | -0.101 |
| 2.52 | -0.193 |
| 2.72 | -0.214 |
| 2.92 | -0.203 |
| 3.12 | -0.179 |
| 3.42 | -0.139 |
| 3.72 | -0.106 |
| 4.22 | -0.066 |
| 4.72 | -0.043 |
| 5.72 | -0.019 |
| 6.72 | -0.010 |
| 8.72 | -0.004 |

## [F-] and CCO, F···H

| distance (Å) | interaction energy (eV) |
| --- | --- |
| 0.97 | -0.430 |
| 1.17 | -1.413 |
| 1.37 | -1.598 |
| 1.57 | -1.508 |
| 1.77 | -1.335 |
| 2.07 | -1.063 |
| 2.37 | -0.837 |
| 2.87 | -0.572 |
| 3.37 | -0.407 |
| 4.37 | -0.230 |
| 5.37 | -0.142 |
| 7.37 | -0.066 |

## COCCO[SiH3] and CN(C)C, C···C

| distance (Å) | interaction energy (eV) |
| --- | --- |
| 3.31 | -0.096 |
| 3.51 | -0.169 |
| 3.71 | -0.185 |
| 3.91 | -0.175 |
| 4.11 | -0.155 |
| 4.41 | -0.119 |
| 4.71 | -0.089 |
| 5.21 | -0.052 |
| 5.71 | -0.031 |
| 6.71 | -0.013 |
| 7.71 | -0.006 |
| 9.71 | -0.002 |

## O=CC#CCF and Fc1ccccc1, C···C

| distance (Å) | interaction energy (eV) |
| --- | --- |
| 2.95 | -0.090 |
| 3.15 | -0.188 |
| 3.35 | -0.210 |
| 3.55 | -0.198 |
| 3.75 | -0.173 |
| 4.05 | -0.133 |
| 4.35 | -0.099 |
| 4.85 | -0.060 |
| 5.35 | -0.037 |
| 6.35 | -0.018 |
| 7.35 | -0.010 |
| 9.35 | -0.003 |

## CO and C, C···C

| distance (Å) | interaction energy (eV) |
| --- | --- |
| 3.27 | -0.016 |
| 3.47 | -0.047 |
| 3.67 | -0.055 |
| 3.87 | -0.051 |
| 4.07 | -0.043 |
| 4.37 | -0.031 |
| 4.67 | -0.021 |
| 5.17 | -0.011 |
| 5.67 | -0.006 |
| 6.67 | -0.002 |
| 7.67 | -0.001 |
| 9.67 | 0.000 |

## CC=N and S, N···S

| distance (Å) | interaction energy (eV) |
| --- | --- |
| 3.05 | -0.086 |
| 3.25 | -0.174 |
| 3.45 | -0.194 |
| 3.65 | -0.183 |
| 3.85 | -0.160 |
| 4.15 | -0.123 |
| 4.45 | -0.092 |
| 4.95 | -0.056 |
| 5.45 | -0.036 |
| 6.45 | -0.016 |
| 7.45 | -0.008 |
| 9.45 | -0.003 |